Proton affinities, computed (gas phase, 298.15 K, ±0.5 kcal/mol)

**COc1ncccc1C(=O)O**

ion formed: atom; proton affinity (kcal/mol)
- COc1[nH+]cccc1C(=O)O: N; 214.7
- COc1ncccc1C(O)=[OH+]: O; 208.7
- COc1ncccc1C(=O)[OH2+]: O; 187.3

**COc1ncccc1C(C)(C)C**

- COc1[nH+]cccc1C(C)(C)C: N; 224.4
- C[OH+]c1ncccc1C(C)(C)C: O; 190.8